Enthalpies of homolysis (calculated, isolated molecules, 298.15 K, machine-learned potential, ±2 kJ/mol)

Nc1coc(C2CC2)n1:

{"bond": "C-C", "radicals_formed": "Nc1co[c]n1 + [CH]1CC1", "enthalpy_of_homolysis_kj_per_mol": 513.6}
{"bond": "C-H", "radicals_formed": "Nc1[c]oc(C2CC2)n1 + hydrogen atom, [H]", "enthalpy_of_homolysis_kj_per_mol": 480.7}
{"bond": "C-N", "radicals_formed": "amino radical, [NH2] + [c]1coc(C2CC2)n1", "enthalpy_of_homolysis_kj_per_mol": 459.2}
{"bond": "C-H", "radicals_formed": "Nc1coc(C2[CH]C2)n1 + hydrogen atom, [H]", "enthalpy_of_homolysis_kj_per_mol": 455.9}
{"bond": "C-H", "radicals_formed": "Nc1coc([C]2CC2)n1 + hydrogen atom, [H]", "enthalpy_of_homolysis_kj_per_mol": 413.5}
{"bond": "N-H", "radicals_formed": "[NH]c1coc(C2CC2)n1 + hydrogen atom, [H]", "enthalpy_of_homolysis_kj_per_mol": 361.1}

Nc1coc(C=O)n1:

{"bond": "C-H", "radicals_formed": "Nc1[c]oc(C=O)n1 + hydrogen atom, [H]", "enthalpy_of_homolysis_kj_per_mol": 510.6}
{"bond": "C-N", "radicals_formed": "amino radical, [NH2] + O=Cc1n[c]co1", "enthalpy_of_homolysis_kj_per_mol": 463.8}
{"bond": "C-C", "radicals_formed": "Nc1co[c]n1 + formyl radical, [CH]=O", "enthalpy_of_homolysis_kj_per_mol": 430.5}
{"bond": "C-H", "radicals_formed": "Nc1coc([C]=O)n1 + hydrogen atom, [H]", "enthalpy_of_homolysis_kj_per_mol": 389.2}
{"bond": "N-H", "radicals_formed": "[NH]c1coc(C=O)n1 + hydrogen atom, [H]", "enthalpy_of_homolysis_kj_per_mol": 375.9}

Nc1coc(Cc2ccccc2)n1:

{"bond": "C-H", "radicals_formed": "Nc1[c]oc(Cc2ccccc2)n1 + hydrogen atom, [H]", "enthalpy_of_homolysis_kj_per_mol": 485.9}
{"bond": "C-H", "radicals_formed": "Nc1coc(Cc2cc[c]cc2)n1 + hydrogen atom, [H]", "enthalpy_of_homolysis_kj_per_mol": 472.3}
{"bond": "C-H", "radicals_formed": "Nc1coc(Cc2[c]cccc2)n1 + hydrogen atom, [H]", "enthalpy_of_homolysis_kj_per_mol": 471.6}
{"bond": "C-H", "radicals_formed": "Nc1coc(Cc2c[c]ccc2)n1 + hydrogen atom, [H]", "enthalpy_of_homolysis_kj_per_mol": 471.1}
{"bond": "C-N", "radicals_formed": "amino radical, [NH2] + [c]1coc(Cc2ccccc2)n1", "enthalpy_of_homolysis_kj_per_mol": 459.7}
{"bond": "C-C", "radicals_formed": "Nc1co[c]n1 + benzyl radical, [CH2]c1ccccc1", "enthalpy_of_homolysis_kj_per_mol": 418.1}
{"bond": "C-C", "radicals_formed": "[CH2]c1nc(N)co1 + phenyl radical, [c]1ccccc1", "enthalpy_of_homolysis_kj_per_mol": 369.5}
{"bond": "N-H", "radicals_formed": "[NH]c1coc(Cc2ccccc2)n1 + hydrogen atom, [H]", "enthalpy_of_homolysis_kj_per_mol": 362.9}
{"bond": "C-H", "radicals_formed": "Nc1coc([CH]c2ccccc2)n1 + hydrogen atom, [H]", "enthalpy_of_homolysis_kj_per_mol": 329.3}